# Computed conformers (isolated molecules, atoms numbered as in the SMILES, hydrogens last, from a machine-learned potential, ±0.1 kcal/mol)

## CCC(=S)OCC#N

conformer: shape | ΔE (kcal/mol)
1: C1-C2-C3-S4 99°; C2-C3-O5-C6 178°; C3-O5-C6-C7 179° | 0.00
2: C1-C2-C3-S4 96°; C2-C3-O5-C6 175°; C3-O5-C6-C7 -77° | 0.14
3: C1-C2-C3-S4 104°; C2-C3-O5-C6 179°; C3-O5-C6-C7 77° | 0.34

## CCC(=S)OCC(C)(C)C

1: C1-C2-C3-S4 -103°; C2-C3-O5-C6 -177°; C3-O5-C6-C7 177°; O5-C6-C7-C8 -179° | 0.00
2: C1-C2-C3-S4 -99°; C2-C3-O5-C6 -178°; C3-O5-C6-C7 -177°; O5-C6-C7-C8 180° | 0.02
3: C1-C2-C3-S4 103°; C2-C3-O5-C6 177°; C3-O5-C6-C7 -111°; O5-C6-C7-C8 63° | 1.03
4: C1-C2-C3-S4 105°; C2-C3-O5-C6 178°; C3-O5-C6-C7 116°; O5-C6-C7-C8 179° | 1.31

## CCC(=S)OCCC(=O)O

1: C1-C2-C3-S4 101°; C2-C3-O5-C6 174°; C3-O5-C6-C7 -176°; O5-C6-C7-C8 67°; C6-C7-C8-O9 17° | 0.00
2: C1-C2-C3-S4 99°; C2-C3-O5-C6 179°; C3-O5-C6-C7 178°; O5-C6-C7-C8 -70°; C6-C7-C8-O9 -17° | 0.29
3: C1-C2-C3-S4 103°; C2-C3-O5-C6 177°; C3-O5-C6-C7 84°; O5-C6-C7-C8 174°; C6-C7-C8-O9 -1° | 0.64
4: C1-C2-C3-S4 94°; C2-C3-O5-C6 173°; C3-O5-C6-C7 -84°; O5-C6-C7-C8 -55°; C6-C7-C8-O9 115° | 0.65
5: C1-C2-C3-S4 -99°; C2-C3-O5-C6 -177°; C3-O5-C6-C7 -180°; O5-C6-C7-C8 179°; C6-C7-C8-O9 -1° | 0.78

## CCC(=S)OCCl

1: C1-C2-C3-S4 97°; C2-C3-O5-C6 173°; C3-O5-C6-Cl7 -84° | 0.00
2: C1-C2-C3-S4 -104°; C2-C3-O5-C6 180°; C3-O5-C6-Cl7 -83° | 0.24
3: C1-C2-C3-S4 -92°; C2-C3-O5-C6 10°; C3-O5-C6-Cl7 78° | 7.29